Conformers, computed (gas phase, atoms numbered as in the SMILES, hydrogens last, ±0.4 kJ/mol):

CCO[C@@H]1NC[C@@H](S(N)(=O)=O)C[C@H]1O:

conformer: shape | ΔE (kJ/mol)
- 1: C1-C2-O3-C4 -86°; C2-O3-C4-N5 -75°; C6-C7-S8-N9 -177°; C7-S8-N9-H25 -116°; C12-C13-O14-H30 171°; O3 on C4 equatorial; S8 on C7 equatorial; O14 on C13 equatorial | 0.0
- 2: C1-C2-O3-C4 -163°; C2-O3-C4-N5 63°; C6-C7-S8-N9 -174°; C7-S8-N9-H25 116°; C12-C13-O14-H30 159°; O3 on C4 equatorial; S8 on C7 equatorial; O14 on C13 equatorial | 7.6
- 3: C1-C2-O3-C4 176°; C2-O3-C4-N5 -77°; C6-C7-S8-N9 -177°; C7-S8-N9-H25 116°; C12-C13-O14-H30 -60°; O3 on C4 equatorial; S8 on C7 equatorial; O14 on C13 equatorial | 14.1
- 4: C1-C2-O3-C4 -86°; C2-O3-C4-N5 -80°; C6-C7-S8-N9 61°; C7-S8-N9-H25 117°; C12-C13-O14-H30 -65°; O3 on C4 equatorial; S8 on C7 equatorial; O14 on C13 equatorial | 15.7
- 5: C1-C2-O3-C4 179°; C2-O3-C4-N5 -128°; C6-C7-S8-N9 61°; C7-S8-N9-H25 117°; C12-C13-O14-H30 -62°; O3 on C4 equatorial; S8 on C7 equatorial; O14 on C13 equatorial | 19.0

CCO[C@@H]1NC[C@H](S(N)(=O)=O)C[C@@H]1O:

- 1: C1-C2-O3-C4 -174°; C2-O3-C4-N5 -68°; C6-C7-S8-N9 175°; C7-S8-N9-H25 117°; C12-C13-O14-H30 -76°; O3 on C4 axial; S8 on C7 equatorial; O14 on C13 equatorial; hydrogen bond O14-H···O3 2.19 Å | 0.0
- 2: C1-C2-O3-C4 -176°; C2-O3-C4-N5 -70°; C6-C7-S8-N9 -65°; C7-S8-N9-H25 121°; C12-C13-O14-H30 -76°; O3 on C4 axial; S8 on C7 equatorial; O14 on C13 equatorial; hydrogen bond O14-H···O3 2.19 Å | 0.6
- 3: C1-C2-O3-C4 -179°; C2-O3-C4-N5 -66°; C6-C7-S8-N9 -148°; C7-S8-N9-H25 85°; C12-C13-O14-H30 -163°; O3 on C4 equatorial; S8 on C7 axial; O14 on C13 axial; hydrogen bond N5-H···O11 2.15 Å; hydrogen bond N9-H···O14 2.18 Å; hydrogen bond O14-H···O3 2.17 Å | 6.1
- 4: C1-C2-O3-C4 107°; C2-O3-C4-N5 -62°; C6-C7-S8-N9 -51°; C7-S8-N9-H25 155°; C12-C13-O14-H30 -171°; O3 on C4 equatorial; S8 on C7 axial; O14 on C13 axial; hydrogen bond N9-H···O14 2.14 Å; hydrogen bond O14-H···O3 2.19 Å | 9.3
- 5: C1-C2-O3-C4 177°; C2-O3-C4-N5 -68°; C6-C7-S8-N9 77°; C7-S8-N9-H25 -130°; C12-C13-O14-H30 -167°; O3 on C4 equatorial; S8 on C7 axial; O14 on C13 axial; hydrogen bond N5-H···O10 2.25 Å; hydrogen bond O14-H···O3 2.22 Å | 15.5